## Calculated conformers (isolated molecules, atoms numbered as in the SMILES, hydrogens last, machine-learned potential, ±0.1 kcal/mol)

### C#C[C@@H]1CCC[C@@]1(C)NC(C)=O

conformer,shape,energy above the lowest (kcal/mol)
1,C6-C7-N9-C10 55°; C7-N9-C10-C11 175°,0.00
2,C6-C7-N9-C10 61°; C7-N9-C10-C11 173°,0.38
3,C6-C7-N9-C10 -60°; C7-N9-C10-C11 -171°,0.51
4,C6-C7-N9-C10 173°; C7-N9-C10-C11 174°,1.11
5,C6-C7-N9-C10 61°; C7-N9-C10-C11 -177°,1.65

### C#C[C@@H]1CCC[C@]1(C)NC(C)=O

conformer,shape,energy above the lowest (kcal/mol)
1,C6-C7-N9-C10 64°; C7-N9-C10-C11 171°,0.00
2,C6-C7-N9-C10 60°; C7-N9-C10-C11 -175°,1.82
3,C6-C7-N9-C10 -29°; C7-N9-C10-C11 -172°,2.34
4,C6-C7-N9-C10 164°; C7-N9-C10-C11 173°,5.12
5,C6-C7-N9-C10 65°; C7-N9-C10-C11 -17°,5.18

### C#C[C@@H]1CCC[C@@]1(O)CS[C@@H]1CC[C@]2(C(C)(C)C)CSC[C@@H]12

conformer,shape,energy above the lowest (kcal/mol)
1,C6-C7-O8-H31 -160°; C6-C7-C9-S10 -52°; C7-C9-S10-C11 -71°; C9-S10-C11-C12 -60°; C13-C14-C15-C16 -176°,0.00
2,C6-C7-O8-H31 -162°; C6-C7-C9-S10 61°; C7-C9-S10-C11 -179°; C9-S10-C11-C12 67°; C13-C14-C15-C16 60°,0.56
3,C6-C7-O8-H31 -156°; C6-C7-C9-S10 -55°; C7-C9-S10-C11 -78°; C9-S10-C11-C12 -126°; C13-C14-C15-C16 61°,0.67
4,C6-C7-O8-H31 71°; C6-C7-C9-S10 -79°; C7-C9-S10-C11 -96°; C9-S10-C11-C12 -70°; C13-C14-C15-C16 -57°,0.86
5,C6-C7-O8-H31 -155°; C6-C7-C9-S10 -50°; C7-C9-S10-C11 -78°; C9-S10-C11-C12 84°; C13-C14-C15-C16 -56°,0.94

### C#C[C@@H]1CCC[C@@]1(O)CS[C@@H]1CC[C@]2(C(C)(C)C)CSC[C@H]12

conformer,shape,energy above the lowest (kcal/mol)
1,C6-C7-O8-H31 -163°; C6-C7-C9-S10 66°; C7-C9-S10-C11 -164°; C9-S10-C11-C12 -173°; C13-C14-C15-C16 65°,0.00
2,C6-C7-O8-H31 -158°; C6-C7-C9-S10 -54°; C7-C9-S10-C11 -93°; C9-S10-C11-C12 -158°; C13-C14-C15-C16 -179°,0.76
3,C6-C7-O8-H31 -160°; C6-C7-C9-S10 -54°; C7-C9-S10-C11 -76°; C9-S10-C11-C12 -63°; C13-C14-C15-C16 -58°,0.94
4,C6-C7-O8-H31 71°; C6-C7-C9-S10 -75°; C7-C9-S10-C11 -98°; C9-S10-C11-C12 -142°; C13-C14-C15-C16 65°,1.01
5,C6-C7-O8-H31 -158°; C6-C7-C9-S10 -59°; C7-C9-S10-C11 -82°; C9-S10-C11-C12 -137°; C13-C14-C15-C16 55°,1.08

### C#C[C@@H]1CCC[C@H]1C(=O)Oc1nc(B(O)OC(=O)O)ns1

conformer,shape,energy above the lowest (kcal/mol)
1,C6-C7-C8-O9 56°; C7-C8-O10-C11 -178°; C8-O10-C11-N12 -180°; N12-C13-B14-O15 3°; C13-B14-O15-H31 179°; hydrogen bond O15-H···O18 1.88 Å,0.00
2,C6-C7-C8-O9 -176°; C7-C8-O10-C11 178°; C8-O10-C11-N12 -179°; N12-C13-B14-O15 0°; C13-B14-O15-H31 -180°; hydrogen bond O15-H···O18 1.88 Å,1.09
3,C6-C7-C8-O9 79°; C7-C8-O10-C11 178°; C8-O10-C11-N12 -179°; N12-C13-B14-O15 -179°; C13-B14-O15-H31 0°; hydrogen bond O15-H···N20 2.29 Å; hydrogen bond O19-H···O15 1.78 Å,2.93
4,C6-C7-C8-O9 82°; C7-C8-O10-C11 177°; C8-O10-C11-N12 -179°; N12-C13-B14-O15 -1°; C13-B14-O15-H31 0°; hydrogen bond O15-H···N12 2.28 Å; hydrogen bond O19-H···O15 1.78 Å,3.11
5,C6-C7-C8-O9 54°; C7-C8-O10-C11 -178°; C8-O10-C11-N12 180°; N12-C13-B14-O15 161°; C13-B14-O15-H31 180°,4.73

### C#C[C@@H]1CCC[C@H]1[C@](C)(C=C)c1cccc2c(NN)ccnc12

conformer,shape,energy above the lowest (kcal/mol)
1,C6-C7-C8-C9 -168°; C7-C8-C10-C11 123°; C7-C8-C12-C13 126°; C16-C17-N18-N19 166°; C17-N18-N19-H43 -38°,0.00
2,C6-C7-C8-C9 -169°; C7-C8-C10-C11 122°; C7-C8-C12-C13 127°; C16-C17-N18-N19 -169°; C17-N18-N19-H43 94°,1.05
3,C6-C7-C8-C9 -179°; C7-C8-C10-C11 123°; C7-C8-C12-C13 124°; C16-C17-N18-N19 169°; C17-N18-N19-H43 148°,1.15
4,C6-C7-C8-C9 53°; C7-C8-C10-C11 127°; C7-C8-C12-C13 -118°; C16-C17-N18-N19 -169°; C17-N18-N19-H43 92°,1.31
5,C6-C7-C8-C9 50°; C7-C8-C10-C11 0°; C7-C8-C12-C13 -117°; C16-C17-N18-N19 -166°; C17-N18-N19-H43 -80°,1.62